**Calculated bond lengths and angles of O=C(O)[C@@H]1CC[C@@H]2N[C@@](Cl)(C(=O)Oc3ncsn3)CC[C@H]2O1 (isolated molecules, atoms numbered as in the SMILES, hydrogens last)**

bond: length (Å)
O1=C2: 1.203
C2-O3: 1.342
C2-C4: 1.528
C4-C5: 1.523
C5-C6: 1.525
C6-C7: 1.518
C7-N8: 1.459
N8-C9: 1.395
C9-Cl10: 1.899
C9-C11: 1.517
C11=O12: 1.192
C11-O13: 1.366
O13-C14: 1.365
C14:N15: 1.358
N15:C16: 1.307
C16:S17: 1.706
S17:N18: 1.643
C9-C19: 1.514
C19-C20: 1.535
C20-C21: 1.522
C21-O22: 1.423
O22-C4: 1.411
C21-C7: 1.524
N18:C14: 1.304
O3-H23: 0.966
C4-H24: 1.092
C5-H25: 1.091
C5-H26: 1.088
C6-H27: 1.091
C6-H28: 1.094
C7-H29: 1.097
N8-H30: 1.008
C16-H31: 1.078
C19-H32: 1.085
C19-H33: 1.092
C20-H34: 1.087
C20-H35: 1.090
C21-H36: 1.095

angle: value (degrees)
O1-C2-O3: 123.2
O1-C2-C4: 124.2
O3-C2-C4: 112.6
C2-C4-C5: 111.3
C2-C4-O22: 112.6
C5-C4-O22: 112.1
C4-C5-C6: 110.8
C5-C6-C7: 109.5
C6-C7-N8: 111.0
C6-C7-C21: 109.6
N8-C7-C21: 111.1
C7-N8-C9: 118.6
N8-C9-Cl10: 113.9
N8-C9-C11: 111.4